**Geometry (calculated, gas phase, Å, at the energy minimum)**

**c1cc2c(cn1)NC[C@@H]1CCCCC[C@H]1C2, C14H20N2**

Rotational constants (GHz): 1.313, 0.306, 0.263

36
c1cc2c(cn1)NC[C@@H]1CCCCC[C@H]1C2
H 0.1445 0.8369 -1.0941
C 0.4551 -1.6886 -2.6370
H 0.4976 -3.3086 -1.2477
H 0.3948 -1.6121 0.6838
H 2.9282 -0.6629 0.3045
C -2.4793 3.6993 1.4170
H 1.1455 -0.9387 -3.0328
N -0.0728 0.5022 2.4148
C 2.1190 -0.8582 -0.4036
H 3.2706 -2.1848 -1.6071
H -3.0947 4.5576 1.1821
C -0.6496 -1.0297 -1.8133
C 2.3596 -2.2383 -1.0070
H -1.2999 -0.4688 -2.4893
C -1.6251 1.5175 0.8641
H 2.5637 -2.9520 -0.2056
H -1.8917 -0.5679 0.6605
H -2.3783 0.3780 -0.7403
N -1.8116 3.7490 2.5720
H 1.4902 1.1816 1.1533
H 1.8130 -0.2627 2.1083
C -1.6074 0.2781 0.0257
H -0.0241 -2.1456 -3.5049
H -3.0041 2.6189 -0.3600
H 1.6182 -3.5047 -2.5694
C 1.2150 -2.7694 -1.8716
H -0.4866 2.7604 3.7990
H 2.2210 -0.0942 -1.1784
C -1.0347 2.7068 2.8633
H -1.2709 -1.8302 -1.3948
C -2.4162 2.6169 0.5485
C 0.7673 -0.6537 0.3029
C 1.0509 0.2402 1.5123
H 0.2697 0.6279 3.3559
C -0.8977 1.5792 2.0535
C -0.2792 -0.0794 -0.6644

**CC(=O)[C@@H]1CCCO[C@@H](N[C@@H]2C[C@@H](F)CCO2)C[C@@H]1CCC(F)F, C17H28F3NO3**

Rotational constants (GHz): 0.352, 0.109, 0.093

52
CC(=O)[C@@H]1CCCO[C@@H](N[C@@H]2C[C@@H](F)CCO2)C[C@@H]1CCC(F)F
H 4.0876 3.8669 0.0172
H 4.0452 0.3352 -0.4410
C 2.8655 2.7275 -1.3166
C 3.7077 -0.4325 -1.1389
H -0.2676 -0.3037 -2.4634
H 1.8907 -0.9171 -0.0968
C -0.0963 0.3289 -1.5909
H -2.5028 -0.8681 1.4644
C 1.4029 0.6531 -1.5021
O -4.2036 -0.6403 0.3445
H -0.9077 1.9241 0.2197
H 2.7358 2.3919 1.1802
C 1.7192 1.9321 -0.6929
H 0.8729 2.6198 -0.8344
C 1.9155 1.7648 0.8302
C -2.8436 -2.6316 0.2777
H -0.3561 -1.4487 -0.4088
C 0.6775 2.0958 1.6627
H 0.8508 1.7815 2.6928
O 3.4362 2.3822 -2.3271
C -5.1526 -2.6716 1.2492
C -0.5718 1.4199 1.1287
C 4.4009 -1.7082 -0.7573
N -2.1413 -0.4450 -0.5812
H 0.5062 3.1758 1.6816
H -0.6578 1.2484 -1.7810
H 2.4211 4.4404 -0.0508
H -5.6491 -2.9180 0.3092
C 2.1936 -0.5934 -1.0955
H 1.7107 0.8949 -2.5219
H -2.5174 0.4914 -0.6734
H -3.8455 -4.3827 1.0531
H -1.8333 -3.0153 0.4213
H 1.9123 -1.3990 -1.7780
H -4.6188 -0.8955 2.3509
C -0.7156 -0.4200 -0.4115
C -3.7809 -3.3136 1.2538
H 2.2077 0.7390 1.0389
C 3.2370 4.0324 -0.6443
C -2.8796 -1.1233 0.4634
H 4.1206 -2.0883 0.2260
F 4.1277 -2.6891 -1.6641
H 3.5412 4.7412 -1.4092
H -3.1583 -2.8506 -0.7438
F 5.7506 -1.5337 -0.7632
F -3.2442 -3.1870 2.5416
O -0.2751 0.0610 0.8617
H -5.9983 -0.6802 1.2587
C -5.0310 -1.1628 1.3722
H 4.0479 -0.1392 -2.1312
H -5.7475 -3.0767 2.0680
H -1.3893 1.4865 1.8518

**CC(=O)[C@@H]1CCCO[C@@H](N[C@@H]2C[C@@H](F)CCO2)C[C@H]1CCC(F)F, C17H28F3NO3**

Rotational constants (GHz): 0.313, 0.137, 0.111

52
CC(=O)[C@@H]1CCCO[C@@H](N[C@@H]2C[C@@H](F)CCO2)C[C@H]1CCC(F)F
H -2.8752 -3.5562 -1.1550
O 0.9882 -1.7675 1.0320
O 3.5817 1.5473 1.8303
H -4.3698 -1.4692 -3.9807
C 2.7532 3.4853 2.9321
H -0.8615 -2.9697 -0.1257
H -5.0688 -2.9144 -2.0416
H 0.8298 0.6950 -2.2167
H -2.8036 0.0306 -2.7933
H 2.0466 3.5265 3.7606
C 0.1214 -1.2227 0.0651
C 1.3176 -0.5319 3.1526
H 2.3700 -0.5342 2.8625
O -1.5242 -1.4762 -2.1931
C -3.6330 -1.8936 -3.2989
H 1.9734 0.3298 0.4886
C 2.6138 2.1964 2.1639
H 0.8509 -2.5954 2.8548
H 3.7703 3.5994 3.2932
H -0.3636 0.8087 3.0341
H 0.5115 2.7340 -0.6656
C -2.4535 -0.9522 -3.1288
H 2.5109 4.3130 2.2624
C 1.1955 1.7350 1.8524
H -1.9121 -0.8246 -4.0632
C -0.1579 0.2592 0.2694
H 0.5552 2.6243 1.8273
C 2.9363 0.7847 -2.1338
C -4.2815 -2.1659 -1.9580
H -0.6731 0.6345 -0.6159
C -3.2610 -2.5632 -0.9106
H -0.4915 -1.5275 2.4639
F 3.9240 1.7184 -2.0491
H -2.4702 -0.5925 -0.6001
F -4.9049 -0.9864 -1.5286
H -3.2839 -2.8394 -3.7165
H 1.2849 -0.8189 4.2064
H 2.2432 2.6892 -0.3831
H -3.7331 -2.6068 0.0696
C -2.1010 -1.5831 -0.8852
F 3.0418 0.2118 -3.3658
C 0.7260 0.8770 3.0465
C 1.3772 2.0678 -0.6213
H 1.5375 2.2049 -2.7791
C 1.1458 1.0407 0.4911
N -1.1103 -2.0030 0.0512
H -0.8525 0.3800 1.1015
C 0.5926 -1.6419 2.3946
H 0.6797 -1.3451 -0.8676
H 0.9688 1.4256 3.9599
C 1.5918 1.4456 -1.9983
H 3.1469 0.0167 -1.3908

**C[S@@](=O)CNC(=O)[C@@H](N)C(F)(F)F, C5H9F3N2O2S**

Rotational constants (GHz): 1.357, 0.384, 0.375

22
C[S@@](=O)CNC(=O)[C@@H](N)C(F)(F)F
S 2.9233 -0.3304 -0.2250
H -1.0269 0.2765 -1.9199
N 0.6932 1.1016 0.2180
F -3.6211 -0.3845 -0.7446
C -1.6832 0.7366 -0.0400
O -0.4028 -0.0227 1.8594
C 1.9944 0.8983 0.7655
H 0.8957 -1.5826 -0.1025
F -1.9022 -1.6041 -0.2970
O 2.6063 0.0100 -1.6369
H -2.2411 1.5554 0.4160
H -2.2089 1.4025 -1.8936
H 1.9159 0.5553 1.7950
H 2.5861 1.8095 0.7084
C 1.9279 -1.7611 0.1900
H 2.3386 -2.5906 -0.3797
C -0.4032 0.5489 0.7865
N -1.3812 1.0798 -1.4142
H 1.9984 -1.9583 1.2580
C -2.5674 -0.5027 0.0791
F -3.0432 -0.6961 1.2991
H 0.6014 1.4586 -0.7214